Reaction enthalpies from bond strengths, computed (isolated molecules, 298.15 K, bond dissociation enthalpies in kcal/mol, from a machine-learned potential, ±0.5 kcal/mol)

Fc1ccncc1F + hydrogen chloride, Cl -> Fc1cnc(Cl)cc1F + hydrogen, [H][H]: ΔH 15.0 kcal/mol
  broken: C-H in Fc1ccncc1F 108.7, Cl-H in hydrogen chloride, Cl 103.0
  formed: C-Cl in Fc1cnc(Cl)cc1F 92.6, H-H in hydrogen, [H][H] 104.1

OCCN=CCC1CC1 + chlorine, ClCl -> hydrogen chloride, Cl + OCCN=CC(Cl)C1CC1: ΔH -29.3 kcal/mol
  broken: H-C in OCCN=CCC1CC1 84.7, Cl-Cl in chlorine, ClCl 57.8
  formed: H-Cl in hydrogen chloride, Cl 103.0, C-Cl in OCCN=CC(Cl)C1CC1 68.8

CS(=O)(=O)CN + hydrogen peroxide, OO -> CS(=O)(=O)CO + hydroxylamine, NO: ΔH -20.6 kcal/mol
  broken: C-N in CS(=O)(=O)CN 90.0, O-O in hydrogen peroxide, OO 50.1
  formed: C-O in CS(=O)(=O)CO 97.1, N-O in hydroxylamine, NO 63.6